Enthalpies of homolysis of CBBr, computed (gas phase, 298.15 K, some bonds left out, from a machine-learned potential, ±0.4 kcal/mol):

| bond | radicals formed | enthalpy of homolysis (kcal/mol) |
| --- | --- | --- |
| C-H | [CH2]BBr + [H] (hydrogen atom) | 95.2 |
| C-B | [CH3] (methyl radical) + [BH]Br | 105.2 |
| B-Br | [BH]C + [Br] (bromine atom) | 107.3 |